## Isomers (calculated, gas phase, 298.15 K)

### C8H4BrN3 (±2 kJ/mol)

isomer: relative enthalpy (kJ/mol)
- N#Cc1nc2ccc(Br)cc2[nH]1: 13
- N#Cc1ccc2nc(Br)[nH]c2c1: 0

### C14H19NO2 (±3 kJ/mol)

- C=C[C@H](N/C=C/COC)c1ccc(OC)cc1: 261
- COC(CC(C)C)(OC)c1ccc(C#N)cc1: 104
- CC(C)(C)COC(=O)/C=C/c1ccc(N)cc1: 0

### C8H14O3 (±0.9 kJ/mol)

- CC(=O)O[C@H]1CCCC[C@H]1O: 2
- CC(=O)O[C@H]1CCCC[C@@H]1O: 0

### C11H17F3O6S (±1.3 kJ/mol)

- COC(=O)O[C@H](O)[C@H]1C[C@@H](C)[C@](O)(C(F)(F)F)[C@@H](OC)S1: 9
- COC(=O)O[C@H](O)[C@H]1C[C@@H](C)[C@@](O)(C(F)(F)F)[C@@H](OC)S1: 8
- COC(=O)O[C@H](O)[C@H]1C[C@H](C)[C@@](O)(C(F)(F)F)[C@H](OC)S1: 1
- COC(=O)O[C@H](O)[C@H]1C[C@@H](C)[C@@](O)(C(F)(F)F)[C@H](OC)S1: 0

### C13H26Si (±1 kJ/mol)

- C[Si](C)(C)[C@H]1CC[C@@H]2CCCCC[C@H]21: 14
- C[Si](C)(C)[C@H]1CC[C@H]2CCCCC[C@H]21: 14
- C[Si](C)(C)[C@H]1CC[C@H]2CCCCC[C@@H]21: 3
- C[Si](C)(C)[C@H]1CC[C@@H]2CCCCC[C@@H]21: 0

### C14H20OSi (±1.1 kJ/mol)

- C[Si](C)(C)[C@H]1C[C@H]1/C=C/Oc1ccccc1: 9
- C[Si](C)(C)[C@H]1C[C@H]1/C=C\Oc1ccccc1: 7
- C[Si](C)(C)[C@H]1C[C@@H]1/C=C/Oc1ccccc1: 4
- C[Si](C)(C)[C@H]1C[C@@H]1/C=C\Oc1ccccc1: 0

### C12H13ClO3 (±1.1 kJ/mol)

- COc1ccc(CC(=O)/C=C(/O)CCl)cc1: 33
- COc1ccc(CC(=O)/C=C(\O)CCl)cc1: 0

### C12H15NO4 (±3 kJ/mol)

- C=CCCOCOCc1ccc([N+](=O)[O-])cc1: 490
- CC(=O)CC[C@H](CO)c1ccc([N+](=O)[O-])cc1: 357
- CC(=O)OCNC(=O)OCCc1ccccc1: 0